Calculated reaction enthalpies from bond strengths (isolated molecules, 298.15 K, bond dissociation enthalpies in kcal/mol, from a machine-learned potential, ±0.5 kcal/mol)

O=[N+]([O-])CCc1ccc(C(F)(F)F)cc1 + bromine, BrBr → O=[N+]([O-])CCBr + FC(F)(F)c1ccc(Br)cc1
Broken: C-C in O=[N+]([O-])CCc1ccc(C(F)(F)F)cc1 104.2, Br-Br in bromine, BrBr 46.0
Formed: C-Br in O=[N+]([O-])CCBr 69.7, C-Br in FC(F)(F)c1ccc(Br)cc1 81.8
ΔH = 150.2 - 151.5 = -1.3 kcal/mol

C#CCCC + bromine, BrBr → C#CCCBr + bromomethane, CBr
Broken: C-C in C#CCCC 90.6, Br-Br in bromine, BrBr 46.0
Formed: C-Br in C#CCCBr 71.3, C-Br in bromomethane, CBr 70.2
ΔH = 136.6 - 141.5 = -4.9 kcal/mol

CCOC=CC(C)(C)C + chlorine, ClCl → CCOC=CC(C)(C)Cl + chloromethane, CCl
Broken: C-C in CCOC=CC(C)(C)C 73.7, Cl-Cl in chlorine, ClCl 57.8
Formed: C-Cl in CCOC=CC(C)(C)Cl 71.3, C-Cl in chloromethane, CCl 83.6
ΔH = 131.5 - 154.9 = -23.4 kcal/mol